**Geometry and vibrations of CN[C@H]1CC[C@H](O)[C@@H](S(N)(=O)=O)[C@@H]([Si](C)(C)C)C1, C11H26N2O3SSi, calculated (isolated molecules, Å, at the energy minimum)**

44
C11H26N2O3SSi
C -2.4071 0.2048 3.7818
N -1.1473 0.2795 3.0553
C -1.2932 0.2512 1.6034
C -1.9869 1.5268 1.1377
C -2.0681 1.7465 -0.3703
C -0.7515 2.1265 -1.0382
O -1.0909 2.9082 -2.1692
C 0.0935 0.9065 -1.4663
S 1.7473 1.4515 -1.8833
N 2.4808 1.7145 -0.4367
O 2.4118 0.3783 -2.5552
O 1.6522 2.7406 -2.5099
C 0.0363 -0.2966 -0.5141
Si 1.0361 -1.8797 -0.8610
C 0.8857 -2.4054 -2.6429
C 2.8167 -1.7879 -0.2892
C 0.1774 -3.1757 0.1892
C 0.0891 0.0762 0.9836
H -2.9391 1.1515 3.7149
H -2.2003 0.0194 4.8335
H -3.0731 -0.5870 3.4127
H -0.5706 -0.5057 3.3291
H -1.9129 -0.6087 1.2900
H -1.4647 2.3711 1.5973
H -3.0039 1.5361 1.5319
H -2.7308 2.5915 -0.5561
H -2.5167 0.8882 -0.8763
H -0.1700 2.7287 -0.3288
H -0.2640 3.1894 -2.5775
H -0.2774 0.5991 -2.4492
H 2.8961 2.6348 -0.4131
H 3.1333 0.9793 -0.2012
H -0.9692 -0.7017 -0.6931
H 1.3184 -3.3984 -2.7774
H -0.1644 -2.4667 -2.9367
H 1.3942 -1.7163 -3.3133
H 3.4370 -1.2221 -0.9826
H 3.2283 -2.7967 -0.2224
H 2.8933 -1.3471 0.7078
H 0.2369 -2.9620 1.2573
H -0.8781 -3.2622 -0.0756
H 0.6375 -4.1522 0.0266
H 0.6033 -0.7091 1.5470
H 0.6754 0.9811 1.1403

Frequencies (harmonic, cm-1): 45, 56, 71, 84, 88, 113, 116, 137, 149, 154, 162, 172, 194, 197, 206, 218, 226, 235, 248, 255, 273, 284, 299, 320, 351, 378, 393, 422, 424, 461, 501, 502, 539, 560, 573, 607, 624, 654, 690, 695, 703, 720, 748, 770, 780, 795, 839, 857, 867, 869, 883, 910, 912, 945, 999, 1023, 1045, 1073, 1087, 1093, 1108, 1119, 1129, 1140, 1170, 1179, 1184, 1196, 1225, 1238, 1254, 1277, 1280, 1288, 1294, 1301, 1316, 1331, 1345, 1363, 1365, 1385, 1392, 1397, 1415, 1451, 1458, 1460, 1462, 1466, 1471, 1479, 1489, 1490, 1497, 1499, 1507, 1512, 1529, 1590, 2893, 2966, 2980, 2991, 3015, 3022, 3023, 3027, 3027, 3041, 3046, 3080, 3089, 3095, 3096, 3099, 3101, 3103, 3107, 3128, 3129, 3143, 3517, 3527, 3642, 3764
Zero-point energy: 994.7 kJ/mol
Entropy at 298.15 K (vibrations below 60 cm^-1 counted as 60): 639.3 J/(mol K)
Rotational constants (GHz): 0.403, 0.306, 0.215